# Computed reaction energies (gas phase, 298.15 K, machine-learned potential, ±4 kJ/mol)

reaction	type	heat of reaction (kJ/mol)	ΔG (kJ/mol)	log10 K
COC(=O)CNC(=O)c1cccc(SC)c1 + OO -> COC(=O)CNC(=O)c1cccc(S(C)=O)c1 + O	oxidation of the sulfur atom with hydrogen peroxide	-210.5	-204.1	35.8